## Conformers (computed, isolated molecules, atoms numbered as in the SMILES, hydrogens last, from a machine-learned potential, ±0.004 eV)

### CCCOCBr

conformer: shape | relative energy (eV)
- 1: C1-C2-C3-O4 -64°; C2-C3-O4-C5 -180°; C3-O4-C5-Br6 -74° | 0.000
- 2: C1-C2-C3-O4 -64°; C2-C3-O4-C5 176°; C3-O4-C5-Br6 72° | 0.001
- 3: C1-C2-C3-O4 179°; C2-C3-O4-C5 177°; C3-O4-C5-Br6 72° | 0.007
- 4: C1-C2-C3-O4 -63°; C2-C3-O4-C5 -82°; C3-O4-C5-Br6 -75° | 0.054
- 5: C1-C2-C3-O4 -180°; C2-C3-O4-C5 81°; C3-O4-C5-Br6 75° | 0.057

### C1C[C@@H]2CCO[C@@H]2[C@@H]2[C@H](C1)NC[C@@H]2OC[C@@H]1C[C@H]2OCC[C@@H]2CN1

- 1: C12-C13-O14-C15 84°; C13-O14-C15-C16 -166°; O14-C15-C16-C17 -176°; C15 on C16 axial; O19 on C18 equatorial; C21 on C22 equatorial | 0.000
- 2: C12-C13-O14-C15 73°; C13-O14-C15-C16 -136°; O14-C15-C16-C17 -177° | 0.100
- 3: C12-C13-O14-C15 166°; C13-O14-C15-C16 171°; O14-C15-C16-C17 -178°; C15 on C16 axial; O19 on C18 equatorial; C21 on C22 equatorial | 0.132
- 4: C12-C13-O14-C15 172°; C13-O14-C15-C16 167°; O14-C15-C16-C17 66°; C15 on C16 axial; O19 on C18 equatorial; C21 on C22 equatorial | 0.195

### C1C[C@@H]2CCO[C@H]2[C@@H]2[C@@H](OC[C@@H]3C[C@@H]4OCC[C@@H]4CN3)CN[C@@H]2C1

- 1: C8-C9-O10-C11 -169°; C9-O10-C11-C12 178°; O10-C11-C12-C13 179°; C11 on C12 equatorial; O15 on C14 equatorial; C17 on C18 axial | 0.000
- 2: C8-C9-O10-C11 -163°; C9-O10-C11-C12 108°; O10-C11-C12-C13 62°; C11 on C12 equatorial; O15 on C14 equatorial; C17 on C18 axial; hydrogen bond N20-H···O6 2.24 Å | 0.071
- 3: C8-C9-O10-C11 -94°; C9-O10-C11-C12 77°; O10-C11-C12-C13 176°; C11 on C12 equatorial; O15 on C14 equatorial; C17 on C18 axial | 0.097
- 4: C8-C9-O10-C11 -84°; C9-O10-C11-C12 161°; O10-C11-C12-C13 61°; C11 on C12 equatorial; O15 on C14 equatorial; C17 on C18 axial | 0.098
- 5: C8-C9-O10-C11 -80°; C9-O10-C11-C12 -180°; O10-C11-C12-C13 -56°; C11 on C12 equatorial; O15 on C14 equatorial; C17 on C18 axial | 0.165

### CCc1cccc2ccc(C(N)=O)cc12

- 1: C1-C2-C3-C4 101°; C9-C10-C11-N12 19°; C10-C11-N12-H26 171° | 0.000
- 2: C1-C2-C3-C4 -100°; C9-C10-C11-N12 162°; C10-C11-N12-H26 -23° | 0.005
- 3: C1-C2-C3-C4 0°; C9-C10-C11-N12 19°; C10-C11-N12-H26 171° | 0.023
- 4: C1-C2-C3-C4 -1°; C9-C10-C11-N12 160°; C10-C11-N12-H26 -23° | 0.025

### C=C[C@@H](S/C=C/C=O)C(=O)OC

- 1: C1-C2-C3-S4 109°; C2-C3-S4-C5 62°; C3-S4-C5-C6 -168°; C5-C6-C7-O8 180°; C2-C3-C9-O10 -39° | 0.000
- 2: C1-C2-C3-S4 112°; C2-C3-S4-C5 63°; C3-S4-C5-C6 -171°; C5-C6-C7-O8 179°; C2-C3-C9-O10 -37° | 0.000
- 3: C1-C2-C3-S4 114°; C2-C3-S4-C5 -176°; C3-S4-C5-C6 177°; C5-C6-C7-O8 180°; C2-C3-C9-O10 148° | 0.020
- 4: C1-C2-C3-S4 -121°; C2-C3-S4-C5 54°; C3-S4-C5-C6 176°; C5-C6-C7-O8 -179°; C2-C3-C9-O10 111° | 0.045

### C=C[C@@H](S/C=C\C=O)C(=O)OC

- 1: C1-C2-C3-S4 116°; C2-C3-S4-C5 -174°; C3-S4-C5-C6 179°; C5-C6-C7-O8 0°; C2-C3-C9-O10 147° | 0.000
- 2: C1-C2-C3-S4 115°; C2-C3-S4-C5 -68°; C3-S4-C5-C6 -178°; C5-C6-C7-O8 -1°; C2-C3-C9-O10 -44° | 0.040
- 3: C1-C2-C3-S4 112°; C2-C3-S4-C5 62°; C3-S4-C5-C6 -167°; C5-C6-C7-O8 -177°; C2-C3-C9-O10 -38° | 0.064